# Computed conformers (gas phase, atoms numbered as in the SMILES, hydrogens last, machine-learned potential, ±0.1 kcal/mol)

## Cc1ccc2c(NN)nsc2c1

{"conformer": "1", "shape": "C5-C6-N7-N8 -169°; C6-N7-N8-H19 -88°", "energy_above_the_lowest_kcal_per_mol": 0.00}
{"conformer": "2", "shape": "C5-C6-N7-N8 -47°; C6-N7-N8-H19 154°", "energy_above_the_lowest_kcal_per_mol": 2.77}
{"conformer": "3", "shape": "C5-C6-N7-N8 -54°; C6-N7-N8-H19 -25°", "energy_above_the_lowest_kcal_per_mol": 3.65}

## O=Cc1cccc2snnc12

{"conformer": "1", "shape": "O1-C2-C3-C4 0°", "energy_above_the_lowest_kcal_per_mol": 0.00}
{"conformer": "2", "shape": "O1-C2-C3-C4 179°", "energy_above_the_lowest_kcal_per_mol": 3.53}

## O=CCC(=O)/C=C(\O)S

{"conformer": "1", "shape": "O1-C2-C3-C4 -133°; C2-C3-C4-O5 -62°; C3-C4-C6-C7 -179°; C6-C7-O8-H14 0°; C6-C7-S9-H15 -179°; hydrogen bond O8-H···O5 1.57 Å", "energy_above_the_lowest_kcal_per_mol": 0.00}
{"conformer": "2", "shape": "O1-C2-C3-C4 136°; C2-C3-C4-O5 57°; C3-C4-C6-C7 180°; C6-C7-O8-H14 0°; C6-C7-S9-H15 0°; hydrogen bond O8-H···O5 1.57 Å", "energy_above_the_lowest_kcal_per_mol": 0.69}
{"conformer": "3", "shape": "O1-C2-C3-C4 4°; C2-C3-C4-O5 101°; C3-C4-C6-C7 178°; C6-C7-O8-H14 -1°; C6-C7-S9-H15 -180°; hydrogen bond O8-H···O5 1.59 Å", "energy_above_the_lowest_kcal_per_mol": 1.28}
{"conformer": "4", "shape": "O1-C2-C3-C4 6°; C2-C3-C4-O5 109°; C3-C4-C6-C7 -180°; C6-C7-O8-H14 -1°; C6-C7-S9-H15 1°; hydrogen bond O8-H···O5 1.59 Å", "energy_above_the_lowest_kcal_per_mol": 1.96}

## COc1cc(CBr)cc(COc2cnncn2)n1

{"conformer": "1", "shape": "C1-O2-C3-C4 179°; C4-C5-C6-Br7 -107°; C8-C9-C10-O11 -11°; C9-C10-O11-C12 -77°; C10-O11-C12-C13 178°", "energy_above_the_lowest_kcal_per_mol": 0.00}
{"conformer": "2", "shape": "C1-O2-C3-C4 178°; C4-C5-C6-Br7 -112°; C8-C9-C10-O11 -13°; C9-C10-O11-C12 -76°; C10-O11-C12-C13 178°", "energy_above_the_lowest_kcal_per_mol": 0.02}
{"conformer": "3", "shape": "C1-O2-C3-C4 -180°; C4-C5-C6-Br7 -100°; C8-C9-C10-O11 10°; C9-C10-O11-C12 79°; C10-O11-C12-C13 -179°", "energy_above_the_lowest_kcal_per_mol": 0.05}
{"conformer": "4", "shape": "C1-O2-C3-C4 180°; C4-C5-C6-Br7 104°; C8-C9-C10-O11 0°; C9-C10-O11-C12 179°; C10-O11-C12-C13 -179°", "energy_above_the_lowest_kcal_per_mol": 0.19}
{"conformer": "5", "shape": "C1-O2-C3-C4 -178°; C4-C5-C6-Br7 102°; C8-C9-C10-O11 167°; C9-C10-O11-C12 -67°; C10-O11-C12-C13 170°", "energy_above_the_lowest_kcal_per_mol": 0.84}

## CC(=O)OCC(=O)C(=O)Cc1ccc(C#N)cc1

{"conformer": "1", "shape": "C1-C2-O4-C5 -177°; C2-O4-C5-C6 68°; O4-C5-C6-O7 9°; C5-C6-C8-O9 -23°; C6-C8-C10-C11 -79°", "energy_above_the_lowest_kcal_per_mol": 0.00}
{"conformer": "2", "shape": "C1-C2-O4-C5 -177°; C2-O4-C5-C6 69°; O4-C5-C6-O7 9°; C5-C6-C8-O9 -22°; C6-C8-C10-C11 -76°", "energy_above_the_lowest_kcal_per_mol": 0.01}
{"conformer": "3", "shape": "C1-C2-O4-C5 -177°; C2-O4-C5-C6 69°; O4-C5-C6-O7 12°; C5-C6-C8-O9 -18°; C6-C8-C10-C11 -73°", "energy_above_the_lowest_kcal_per_mol": 0.10}
{"conformer": "4", "shape": "C1-C2-O4-C5 175°; C2-O4-C5-C6 -73°; O4-C5-C6-O7 -3°; C5-C6-C8-O9 -2°; C6-C8-C10-C11 -82°", "energy_above_the_lowest_kcal_per_mol": 0.25}
{"conformer": "5", "shape": "C1-C2-O4-C5 176°; C2-O4-C5-C6 -72°; O4-C5-C6-O7 -4°; C5-C6-C8-O9 1°; C6-C8-C10-C11 -84°", "energy_above_the_lowest_kcal_per_mol": 0.25}

## COCC(=O)/C=C(/O)Cl

{"conformer": "1", "shape": "C1-O2-C3-C4 180°; O2-C3-C4-O5 176°; C3-C4-C6-C7 -180°; C6-C7-O8-H16 180°", "energy_above_the_lowest_kcal_per_mol": 0.00}
{"conformer": "2", "shape": "C1-O2-C3-C4 74°; O2-C3-C4-O5 -155°; C3-C4-C6-C7 -179°; C6-C7-O8-H16 -180°", "energy_above_the_lowest_kcal_per_mol": 0.00}
{"conformer": "3", "shape": "C1-O2-C3-C4 -74°; O2-C3-C4-O5 1°; C3-C4-C6-C7 -179°; C6-C7-O8-H16 -180°", "energy_above_the_lowest_kcal_per_mol": 1.02}
{"conformer": "4", "shape": "C1-O2-C3-C4 -67°; O2-C3-C4-O5 131°; C3-C4-C6-C7 -23°; C6-C7-O8-H16 176°", "energy_above_the_lowest_kcal_per_mol": 2.41}